# Tautomeric equilibria, calculated (gas phase, 298.15 K, ±0.5 kcal/mol)

{"tautomer_a": "COCNC(O)=CF", "tautomer_b": "COCNC(=O)CF", "delta_h_a_to_b_kcal_per_mol": -27.5, "delta_g_a_to_b_kcal_per_mol": -27.2, "b_at_equilibrium": ">99"}
{"tautomer_a": "COCN=C(O)CF", "tautomer_b": "COCNC(=O)CF", "delta_h_a_to_b_kcal_per_mol": -15.6, "delta_g_a_to_b_kcal_per_mol": -15.8, "b_at_equilibrium": ">99"}
{"tautomer_a": "CC(=O)C=C(O)CP(C)C", "tautomer_b": "CC(=O)CC(=O)CP(C)C", "delta_h_a_to_b_kcal_per_mol": 3.7, "delta_g_a_to_b_kcal_per_mol": 3.1, "b_at_equilibrium": "<1"}
{"tautomer_a": "C=C(O)C=C(O)CP(C)C", "tautomer_b": "CC(=O)CC(=O)CP(C)C", "delta_h_a_to_b_kcal_per_mol": -15.4, "delta_g_a_to_b_kcal_per_mol": -16.3, "b_at_equilibrium": ">99"}
{"tautomer_a": "CC(=O)CC(O)=CP(C)C", "tautomer_b": "CC(=O)CC(=O)CP(C)C", "delta_h_a_to_b_kcal_per_mol": -7.2, "delta_g_a_to_b_kcal_per_mol": -7.0, "b_at_equilibrium": ">99"}
{"tautomer_a": "C=C(O)CC(O)=CP(C)C", "tautomer_b": "CC(=O)CC(=O)CP(C)C", "delta_h_a_to_b_kcal_per_mol": -17.5, "delta_g_a_to_b_kcal_per_mol": -18.1, "b_at_equilibrium": ">99"}